Relaxed molecules: calculated positions (Å); atoms in no particular order

25
C10H7F3N2O3
H 2.153 -0.547 0.720
C 1.710 -0.978 -1.337
H 0.085 1.977 1.438
C -0.038 0.893 1.459
C -1.372 0.493 2.145
C -0.646 0.440 -0.922
C 0.263 0.277 0.125
C 1.443 -0.431 -0.088
H -1.559 0.999 -0.759
H -2.021 -0.192 1.607
C 0.799 -0.814 -2.373
F 0.627 -2.709 -3.753
H -1.083 0.021 -2.980
F 0.467 -0.785 -4.701
H -0.914 -0.387 4.134
O -2.234 2.122 3.604
F 2.377 -1.480 -3.984
O -2.859 2.137 1.519
C -0.382 -0.108 -2.168
C 1.070 -1.444 -3.707
N -2.231 1.691 2.467
N -0.624 -0.019 3.243
C 0.614 0.278 2.717
O 1.731 0.090 3.103
H 2.627 -1.523 -1.505

Bonds of each atom but hydrogen, with their lengths:
C2: C8 1.389, C11 1.389, H25 1.080
C4: H3 1.091, C5 1.552, C7 1.500, C23 1.545
C5: C4 1.552, H10 1.086, N21 1.509, N22 1.424
C6: C7 1.396, H9 1.083, C19 1.387
C7: C4 1.500, C6 1.396, C8 1.392
C8: H1 1.082, C2 1.389, C7 1.392
C11: C2 1.389, C19 1.391, C20 1.500
F12: C20 1.341
F14: C20 1.336
O16: N21 1.216
F17: C20 1.337
O18: N21 1.221
C19: C6 1.387, C11 1.391, H13 1.080
C20: C11 1.500, F12 1.341, F14 1.336, F17 1.337
N21: C5 1.509, O16 1.216, O18 1.221
N22: C5 1.424, H15 1.007, C23 1.378
C23: C4 1.545, N22 1.378, O24 1.197
O24: C23 1.197

Double bonds: O18=N21, C23=O24
Aromatic bonds: C2:C8, C2:C11, C6:C7, C6:C19, C7:C8, C11:C19

SMILES: O=C1N[C@@H]([N+](=O)[O-])[C@@H]1c1ccc(C(F)(F)F)cc1

Atoms in the order of the SMILES: O24, C23, N22, C5, N21, O18, O16, C4, C7, C8, C2, C11, C20, F17, F14, F12, C19, C6

---

27
C8H16O3
H 1.561 2.280 2.838
H 0.013 -2.654 -1.239
H -1.467 -1.339 0.039
H 0.201 1.161 0.974
C 1.692 0.254 2.177
H -3.220 -0.458 -1.459
H 0.838 1.118 3.935
H -0.383 -0.149 1.981
O -0.461 -1.931 -1.661
O 2.653 -0.465 1.988
C 1.686 1.287 3.271
O 0.873 -2.127 0.654
C -1.196 0.310 -1.300
H 2.614 1.242 3.831
C -0.150 0.967 -2.195
C 0.442 0.156 1.330
H 0.201 0.260 -2.945
H -2.250 -0.661 -2.915
C -2.467 0.014 -2.089
H 1.741 -2.071 1.068
H 0.713 1.323 -1.633
C -0.688 -0.971 -0.644
C 0.585 -0.818 0.174
H -2.887 0.935 -2.495
H -0.584 1.824 -2.712
H -1.456 1.000 -0.492
H 1.393 -0.489 -0.483

Bonds of each atom but hydrogen, with their lengths:
C5: O10 1.215, C11 1.505, C16 1.513
O9: H2 0.962, C22 1.417
O10: C5 1.215
C11: H1 1.090, C5 1.505, H7 1.090, H14 1.085
O12: H20 0.963, C23 1.424
C13: C15 1.525, C19 1.525, C22 1.526, H26 1.094
C15: C13 1.525, H17 1.089, H21 1.090, H25 1.091
C16: H4 1.093, C5 1.513, H8 1.094, C23 1.518
C19: H6 1.089, C13 1.525, H18 1.089, H24 1.091
C22: H3 1.099, O9 1.417, C13 1.526, C23 1.521
C23: O12 1.424, C16 1.518, C22 1.521, H27 1.092

Double bond: C5=O10

SMILES: CC(=O)C[C@@H](O)[C@H](O)C(C)C

Atoms in the order of the SMILES: C11, C5, O10, C16, C23, O12, C22, O9, C13, C19, C15

---

25
C9H12F3N
H 1.278 -0.889 0.632
F 2.171 -0.553 -2.767
C -1.091 0.462 -1.321
H -1.891 -0.680 2.573
H -0.501 -1.697 2.216
H 0.503 1.322 -2.466
C 0.960 0.146 0.769
H -1.444 1.482 -1.155
N 0.415 0.309 4.463
H 1.541 0.550 1.599
C -0.526 0.164 1.115
H 2.305 0.907 -0.745
C 1.248 0.960 -0.488
F 0.855 -1.789 -1.596
C -0.820 -0.664 2.369
F 0.181 -0.975 -3.470
C 0.392 0.558 -1.693
C -1.353 -0.352 -0.057
H -1.663 0.065 -2.158
H -1.116 -1.404 -0.226
H 1.029 2.010 -0.278
C -0.136 -0.137 3.550
C 0.898 -0.694 -2.373
H -2.417 -0.300 0.187
H -0.821 1.200 1.318

Bonds of each atom but hydrogen, with their lengths:
F2: C23 1.340
C3: H8 1.092, C17 1.532, C18 1.526, H19 1.089
C7: H1 1.091, H10 1.091, C11 1.526, C13 1.525
N9: C22 1.156
C11: C7 1.526, C15 1.531, C18 1.524, H25 1.096
C13: C7 1.525, H12 1.089, C17 1.532, H21 1.093
F14: C23 1.343
C15: H4 1.090, H5 1.092, C11 1.531, C22 1.463
F16: C23 1.340
C17: C3 1.532, H6 1.092, C13 1.532, C23 1.512
C18: C3 1.526, C11 1.524, H20 1.092, H24 1.093
C22: N9 1.156, C15 1.463
C23: F2 1.340, F14 1.343, F16 1.340, C17 1.512

Triple bond: N9#C22

SMILES: N#CC[C@H]1CC[C@@H](C(F)(F)F)CC1

Atoms in the order of the SMILES: N9, C22, C15, C11, C7, C13, C17, C23, F2, F14, F16, C3, C18

---

13
C4H5F2NO
F -1.231 0.476 1.966
C -0.364 0.458 -0.206
F 0.921 0.649 1.746
C -0.579 1.289 -1.204
N 1.118 -1.581 -0.401
C -0.265 1.009 1.167
H 1.700 -1.142 -1.101
O -0.769 1.997 -2.103
H -0.833 -1.549 0.298
C -0.229 -1.040 -0.452
H -0.345 2.093 1.216
H -0.663 -1.279 -1.421
H 1.539 -1.381 0.496

Bonds of each atom but hydrogen, with their lengths:
F1: C6 1.362
C2: C4 1.316, C6 1.483, C10 1.524
F3: C6 1.368
C4: C2 1.316, O8 1.160
N5: H7 1.011, C10 1.452, H13 1.011
C6: F1 1.362, C2 1.483, F3 1.368, H11 1.088
O8: C4 1.160
C10: C2 1.524, N5 1.452, H9 1.089, H12 1.088

Double bonds: C2=C4, C4=O8

SMILES: NCC(=C=O)C(F)F

Atoms in the order of the SMILES: N5, C10, C2, C4, O8, C6, F3, F1

---

21
C5H13NOS
H -0.344 -0.423 2.005
H -0.571 2.227 2.207
H -0.067 0.013 -1.755
H -2.978 1.549 0.448
H -1.127 3.046 0.735
C 0.410 -0.942 -1.551
C -0.514 2.228 1.108
H 2.307 -2.502 -0.583
H 3.596 -1.590 -1.405
H 2.380 -2.470 -2.360
H -2.530 0.709 1.949
O 1.787 -0.700 -1.468
H 0.519 2.409 0.815
C 2.553 -1.887 -1.451
C -2.370 0.746 0.860
H -2.696 -0.196 0.428
C -0.137 -0.117 0.969
H 0.177 -1.660 -2.343
N -0.975 0.978 0.528
S -0.328 -1.608 -0.037
H 0.906 0.190 0.902

Bonds of each atom but hydrogen, with their lengths:
C6: H3 1.087, O12 1.401, H18 1.094, S20 1.811
C7: H2 1.100, H5 1.088, H13 1.089, N19 1.453
O12: C6 1.401, C14 1.413
C14: H8 1.092, H9 1.085, H10 1.094, O12 1.413
C15: H4 1.088, H11 1.101, H16 1.086, N19 1.453
C17: H1 1.100, N19 1.448, S20 1.809, H21 1.089
N19: C7 1.453, C15 1.453, C17 1.448
S20: C6 1.811, C17 1.809

SMILES: COCSCN(C)C

Atoms in the order of the SMILES: C14, O12, C6, S20, C17, N19, C7, C15

---

23
C9H10F3N
H 3.032 -4.382 -1.646
N -0.189 0.732 1.090
C 3.158 -3.469 -2.226
H 4.223 -3.320 -2.395
F -1.591 0.740 3.518
H 2.172 0.633 -0.183
C -1.975 1.500 2.496
C -1.590 2.028 -1.064
H -0.541 1.808 -1.201
C -1.620 0.870 1.155
F -3.297 1.680 2.605
C -2.254 1.640 0.022
C 2.585 -2.325 -1.524
H -2.052 -0.133 1.194
C 1.565 -0.262 -0.248
C 2.106 -1.385 -0.934
C 0.352 -0.291 0.331
H -0.263 -1.180 0.266
H 0.303 1.610 1.031
F -1.394 2.697 2.639
H -2.095 2.563 -1.854
H -3.310 1.854 0.122
H 2.680 -3.613 -3.194

Bonds of each atom but hydrogen, with their lengths:
N2: C10 1.439, C17 1.384, H19 1.008
C3: H1 1.089, H4 1.089, C13 1.459, H23 1.089
F5: C7 1.330
C7: F5 1.330, C10 1.524, F11 1.339, F20 1.338
C8: H9 1.081, C12 1.331, H21 1.080
C10: N2 1.439, C7 1.524, C12 1.509, H14 1.093
F11: C7 1.339
C12: C8 1.331, C10 1.509, H22 1.082
C13: C3 1.459, C16 1.209
C15: H6 1.083, C16 1.423, C17 1.344
C16: C13 1.209, C15 1.423
C17: N2 1.384, C15 1.344, H18 1.083
F20: C7 1.338

Double bonds: C8=C12, C15=C17
Triple bond: C13#C16

SMILES: C=C[C@@H](N/C=C/C#CC)C(F)(F)F

Atoms in the order of the SMILES: C8, C12, C10, N2, C17, C15, C16, C13, C3, C7, F5, F20, F11

---

25
C8H16O
H 0.966 -0.447 1.284
C 0.023 -1.817 -0.133
H -0.538 1.387 1.980
C -1.339 -1.455 -0.739
C 0.662 -0.455 0.234
H 1.749 1.899 1.175
H 0.877 3.346 1.708
C -0.388 1.776 0.969
C -1.723 -0.166 -0.024
H -2.538 0.376 -0.504
C 0.906 2.560 0.949
H 1.841 -2.914 -0.576
H 1.879 3.620 -0.368
O 1.058 3.128 -0.348
H -0.264 1.029 -1.022
H -0.159 -2.372 0.790
H -1.221 -1.255 -1.808
H 0.389 -3.607 -1.300
H -1.212 2.462 0.759
H 1.097 -2.137 -1.975
H -2.027 -0.386 1.005
H 1.559 -0.268 -0.357
C -0.413 0.622 -0.020
C 0.887 -2.670 -1.045
H -2.071 -2.255 -0.632

Bonds of each atom but hydrogen, with their lengths:
C2: C4 1.534, C5 1.549, H16 1.092, C24 1.519
C4: C2 1.534, C9 1.523, H17 1.094, H25 1.090
C5: H1 1.093, C2 1.549, H22 1.090, C23 1.543
C8: H3 1.094, C11 1.513, H19 1.093, C23 1.520
C9: C4 1.523, H10 1.090, H21 1.095, C23 1.529
C11: H6 1.095, H7 1.093, C8 1.513, O14 1.424
O14: C11 1.424, H13 0.957
C23: C5 1.543, C8 1.520, C9 1.529, H15 1.092
C24: C2 1.519, H12 1.091, H18 1.091, H20 1.092

SMILES: C[C@@H]1CC[C@@H](CCO)C1

Atoms in the order of the SMILES: C24, C2, C4, C9, C23, C8, C11, O14, C5

---

18
C7H9NO
H -0.440 2.430 0.667
C 0.008 -2.373 0.278
H 1.314 2.527 0.634
H -1.656 0.333 0.008
N 0.555 0.941 3.251
C -0.720 -1.514 -0.653
O 0.549 -2.059 -1.014
C -0.147 0.852 -1.525
C 0.509 0.701 -0.183
C 0.522 1.366 2.176
H -0.287 -3.406 0.404
C 0.475 1.850 0.794
H 1.405 0.098 -0.164
C -0.760 -0.037 -0.474
H 0.336 0.365 -2.359
H -0.641 1.786 -1.750
H 0.525 -1.913 1.111
H -1.550 -1.946 -1.203

Bonds of each atom but hydrogen, with their lengths:
C2: C6 1.461, O7 1.435, H11 1.082, H17 1.083
N5: C10 1.156
C6: C2 1.461, O7 1.427, C14 1.488, H18 1.085
O7: C2 1.435, C6 1.427
C8: C9 1.501, C14 1.507, H15 1.080, H16 1.080
C9: C8 1.501, C12 1.509, H13 1.080, C14 1.497
C10: N5 1.156, C12 1.465
C12: H1 1.091, H3 1.090, C9 1.509, C10 1.465
C14: H4 1.083, C6 1.488, C8 1.507, C9 1.497

Triple bond: N5#C10

SMILES: N#CC[C@@H]1C[C@H]1[C@@H]1CO1

Atoms in the order of the SMILES: N5, C10, C12, C9, C8, C14, C6, C2, O7